Conformers (calculated, gas phase, atoms numbered as in the SMILES, hydrogens last, ±0.1 kcal/mol):

CC(=O)N[C@@H]1S[C@@H](N[C@@H]2CCCNC2)O[C@H]2OCN[C@@H]21:

conformer: shape | energy above the lowest (kcal/mol)
- 1: C1-C2-N4-C5 -168°; C2-N4-C5-S6 46°; S6-C7-N8-C9 -165°; C7-N8-C9-C10 -160°; N4 on C5 axial; N8 on C7 equatorial; O17 on C16 equatorial; N19 on C20 equatorial; N8 on C9 axial | 0.00
- 2: C1-C2-N4-C5 166°; C2-N4-C5-S6 -152°; S6-C7-N8-C9 -92°; C7-N8-C9-C10 -165°; N4 on C5 axial; N8 on C7 equatorial; O17 on C16 equatorial; N19 on C20 equatorial; N8 on C9 equatorial | 1.90
- 3: C1-C2-N4-C5 167°; C2-N4-C5-S6 -158°; S6-C7-N8-C9 -97°; C7-N8-C9-C10 54°; N4 on C5 axial; N8 on C7 equatorial; O17 on C16 equatorial; N19 on C20 equatorial; N8 on C9 equatorial; hydrogen bond N19-H···O3 2.25 Å | 3.11
- 4: C1-C2-N4-C5 -1°; C2-N4-C5-S6 -139°; S6-C7-N8-C9 -171°; C7-N8-C9-C10 -95° | 4.83
- 5: C1-C2-N4-C5 -8°; C2-N4-C5-S6 -130°; S6-C7-N8-C9 -173°; C7-N8-C9-C10 -174°; N4 on C5 axial; N8 on C7 equatorial; O17 on C16 equatorial; N19 on C20 equatorial; N8 on C9 equatorial | 5.49

CC(=O)N[C@@H]1S[C@@H](N[C@H]2CCCNC2)O[C@@H]2OCN[C@@H]21:

- 1: C1-C2-N4-C5 177°; C2-N4-C5-S6 -98°; S6-C7-N8-C9 180°; C7-N8-C9-C10 55° | 0.00
- 2: C1-C2-N4-C5 -179°; C2-N4-C5-S6 -141°; S6-C7-N8-C9 -142°; C7-N8-C9-C10 -57° | 4.90
- 3: C1-C2-N4-C5 -16°; C2-N4-C5-S6 -94°; S6-C7-N8-C9 -178°; C7-N8-C9-C10 53° | 5.38
- 4: C1-C2-N4-C5 -169°; C2-N4-C5-S6 -148°; S6-C7-N8-C9 -147°; C7-N8-C9-C10 77° | 5.82
- 5: C1-C2-N4-C5 -179°; C2-N4-C5-S6 -98°; S6-C7-N8-C9 -150°; C7-N8-C9-C10 77° | 6.16

CC(=O)N[C@@H]1S[C@@H](N[C@H]2CCCNC2)O[C@H]2OCN[C@@H]21:

- 1: C1-C2-N4-C5 171°; C2-N4-C5-S6 -111°; S6-C7-N8-C9 -171°; C7-N8-C9-C10 143° | 0.00
- 2: C1-C2-N4-C5 0°; C2-N4-C5-S6 -141°; S6-C7-N8-C9 -172°; C7-N8-C9-C10 140° | 1.50
- 3: C1-C2-N4-C5 173°; C2-N4-C5-S6 -112°; S6-C7-N8-C9 -174°; C7-N8-C9-C10 -91° | 2.34
- 4: C1-C2-N4-C5 -169°; C2-N4-C5-S6 -162°; S6-C7-N8-C9 -174°; C7-N8-C9-C10 -90° | 3.85
- 5: C1-C2-N4-C5 165°; C2-N4-C5-S6 -157°; S6-C7-N8-C9 80°; C7-N8-C9-C10 155°; hydrogen bond N19-H···O3 2.23 Å | 4.83

CC(=O)N[C@@H]1S[C@@H]1CO[C@@H]1CC[C@@H]2N[C@H]3CCCC[C@H]3[C@@H](F)[C@@H]21:

- 1: C1-C2-N4-C5 173°; C2-N4-C5-S6 -107°; S6-C7-C8-O9 -40°; C7-C8-O9-C10 99°; C8-O9-C10-C11 -166°; C12 on C13 axial; C16 on C15 equatorial; C19 on C20 axial; F22 on C21 equatorial; C10 on C23 equatorial; N14 on C15 axial; C21 on C20 equatorial; hydrogen bond N4-H···O9 1.99 Å | 0.00
- 2: C1-C2-N4-C5 -171°; C2-N4-C5-S6 -91°; S6-C7-C8-O9 -136°; C7-C8-O9-C10 -68°; C8-O9-C10-C11 -79°; C12 on C13 axial; C16 on C15 equatorial; C19 on C20 axial; F22 on C21 equatorial; C10 on C23 equatorial; N14 on C15 axial; C21 on C20 equatorial; hydrogen bond N4-H···O9 2.17 Å | 1.13
- 3: C1-C2-N4-C5 -11°; C2-N4-C5-S6 -91°; S6-C7-C8-O9 -41°; C7-C8-O9-C10 174°; C8-O9-C10-C11 -166°; C12 on C13 axial; C16 on C15 equatorial; C19 on C20 axial; F22 on C21 equatorial; C10 on C23 equatorial; N14 on C15 axial; C21 on C20 equatorial; hydrogen bond N4-H···O9 2.04 Å | 2.02
- 4: C1-C2-N4-C5 -171°; C2-N4-C5-S6 145°; S6-C7-C8-O9 62°; C7-C8-O9-C10 171°; C8-O9-C10-C11 -174°; C12 on C13 axial; C16 on C15 equatorial; C19 on C20 axial; F22 on C21 equatorial; C10 on C23 equatorial; N14 on C15 axial; C21 on C20 equatorial | 3.18
- 5: C1-C2-N4-C5 0°; C2-N4-C5-S6 168°; S6-C7-C8-O9 -162°; C7-C8-O9-C10 -102°; C8-O9-C10-C11 -154°; C12 on C13 axial; C16 on C15 equatorial; C19 on C20 axial; F22 on C21 equatorial; C10 on C23 equatorial; N14 on C15 axial; C21 on C20 equatorial | 4.64